Relaxed molecules: calculated positions (Å); atoms in no particular order

13
C3H6N2O2
H -0.905 -2.559 -0.792
O -2.648 -0.873 -0.187
H 3.356 0.944 0.316
N 1.521 0.849 0.003
H -1.615 1.342 0.334
H -0.671 1.118 -1.146
N -0.557 -1.642 -0.579
O 2.602 0.800 0.892
H 0.409 -1.426 -0.740
C 0.417 0.745 0.629
H 0.405 0.638 1.711
C -0.857 0.728 -0.145
C -1.457 -0.666 -0.295

Bonds of each atom but hydrogen, with their lengths:
O2: C13 1.214
N4: O8 1.400, C10 1.273
N7: H1 1.004, H9 1.003, C13 1.358
O8: H3 0.960, N4 1.400
C10: N4 1.273, H11 1.087, C12 1.491
C12: H5 1.087, H6 1.090, C10 1.491, C13 1.525
C13: O2 1.214, N7 1.358, C12 1.525

Double bonds: O2=C13, N4=C10

SMILES: NC(=O)C/C=N/O

Atoms in the order of the SMILES: N7, C13, O2, C12, C10, N4, O8

29
C13H12ClFOSi
H -0.604 2.717 -1.503
H -0.123 -1.368 -2.866
C 0.372 -2.177 1.621
C -1.473 -1.261 0.346
C -0.563 -2.284 0.595
H 1.085 -2.961 1.828
C -0.512 0.013 2.167
O -2.203 -0.336 -1.785
H -2.140 0.685 0.954
H 1.743 -0.849 -1.068
Si -0.746 -0.075 -2.499
H -0.462 0.897 2.785
C 0.450 0.838 -1.407
C -2.434 -1.345 -0.807
H -2.363 -2.331 -1.273
H -3.459 -1.205 -0.465
C 1.553 0.192 -0.839
C 1.082 2.860 -0.209
F 1.294 -0.899 3.357
H -1.062 0.734 -3.687
H 3.256 0.344 0.478
C 0.382 -1.024 2.379
Cl 3.217 3.012 1.434
C 2.411 0.851 0.034
C 2.162 2.181 0.341
H -0.576 -3.172 -0.023
C -1.442 -0.118 1.149
H 0.915 3.898 0.041
C 0.237 2.183 -1.079

Bonds of each atom but hydrogen, with their lengths:
C3: C5 1.392, H6 1.080, C22 1.380
C4: C5 1.392, C14 1.503, C27 1.397
C5: C3 1.392, C4 1.392, H26 1.082
C7: H12 1.080, C22 1.385, C27 1.385
O8: Si11 1.643, C14 1.424
Si11: H2 1.481, O8 1.643, C13 1.859, H20 1.472
C13: Si11 1.859, C17 1.399, C29 1.401
C14: C4 1.503, O8 1.424, H15 1.093, H16 1.090
C17: H10 1.083, C13 1.399, C24 1.390
C18: C25 1.389, H28 1.081, C29 1.389
F19: C22 1.343
C22: C3 1.380, C7 1.385, F19 1.343
Cl23: C25 1.732
C24: C17 1.390, H21 1.081, C25 1.387
C25: C18 1.389, Cl23 1.732, C24 1.387
C27: C4 1.397, C7 1.385, H9 1.082
C29: H1 1.083, C13 1.401, C18 1.389

Aromatic bonds: C3:C5, C3:C22, C4:C5, C4:C27, C7:C22, C7:C27, C13:C17, C13:C29, C17:C24, C18:C25, C18:C29, C24:C25

SMILES: Fc1ccc(CO[SiH2]c2ccc(Cl)cc2)cc1

Atoms in the order of the SMILES: F19, C22, C3, C5, C4, C14, O8, Si11, C13, C17, C24, C25, Cl23, C18, C29, C27, C7

12
C2H6N2O2
H 1.856 -0.549 0.913
N 0.233 1.421 0.253
N 0.247 0.128 -0.232
C 0.839 -0.838 0.679
H -0.812 -1.258 -1.309
H -1.838 -0.246 -0.264
O 1.033 1.692 1.136
O -0.551 2.200 -0.266
H 0.843 -1.794 0.164
H -1.150 0.422 -1.754
H 0.269 -0.924 1.607
C -0.971 -0.255 -0.928

Bonds of each atom but hydrogen, with their lengths:
N2: N3 1.381, O7 1.222, O8 1.221
N3: N2 1.381, C4 1.454, C12 1.454
C4: H1 1.083, N3 1.454, H9 1.086, H11 1.092
O7: N2 1.222
O8: N2 1.221
C12: N3 1.454, H5 1.085, H6 1.092, H10 1.083

Double bond: N2=O7

SMILES: CN(C)[N+](=O)[O-]

Atoms in the order of the SMILES: C12, N3, C4, N2, O7, O8

12
C4H4BrNO2
C 1.420 -0.302 -0.203
H 1.154 1.877 -0.625
O -1.557 0.609 -1.576
C 0.854 0.909 -0.260
O -2.691 0.326 0.254
C -0.385 0.417 0.432
C 0.250 -1.009 0.432
H -0.630 0.821 1.409
Br 3.084 -0.958 -0.699
H -0.266 -1.718 -0.212
H 0.417 -1.438 1.417
N -1.650 0.468 -0.368

Bonds of each atom but hydrogen, with their lengths:
C1: C4 1.338, C7 1.507, Br9 1.856
O3: N12 1.220
C4: C1 1.338, H2 1.077, C6 1.502
O5: N12 1.221
C6: C4 1.502, C7 1.561, H8 1.085, N12 1.498
C7: C1 1.507, C6 1.561, H10 1.088, H11 1.087
Br9: C1 1.856
N12: O3 1.220, O5 1.221, C6 1.498

Double bonds: C1=C4, O3=N12

SMILES: O=[N+]([O-])[C@@H]1C=C(Br)C1

Atoms in the order of the SMILES: O3, N12, O5, C6, C4, C1, Br9, C7

26
C9H12O4S
H 3.189 2.930 3.679
C -1.507 -0.637 -0.971
H -2.984 -1.341 -2.356
O -2.595 -2.447 0.992
S -3.239 -2.570 -0.284
H -1.698 -4.223 -0.955
H -1.296 0.507 -2.796
O 3.845 3.566 0.742
H -3.175 -4.207 -1.980
C -2.521 -1.412 -1.381
C 3.441 2.810 1.578
C -0.897 0.381 -1.796
H -1.147 -0.789 0.038
C 0.782 1.153 -0.121
C -2.780 -4.132 -0.970
C 3.965 2.653 2.969
H 2.185 2.721 -0.547
H 4.223 1.613 3.151
H 0.468 0.457 0.645
H 0.500 1.901 -2.120
C 0.125 1.174 -1.408
O 2.394 1.951 1.374
H -3.239 -4.883 -0.330
H 4.834 3.288 3.099
C 1.790 1.989 0.144
O -4.663 -2.453 -0.392

Bonds of each atom but hydrogen, with their lengths:
C2: C10 1.340, C12 1.445, H13 1.082
O4: S5 1.435
S5: O4 1.435, C10 1.749, C15 1.767, O26 1.433
O8: C11 1.197
C10: C2 1.340, H3 1.082, S5 1.749
C11: O8 1.197, C16 1.495, O22 1.370
C12: C2 1.445, H7 1.084, C21 1.351
C14: H19 1.082, C21 1.445, C25 1.336
C15: S5 1.767, H6 1.086, H9 1.087, H23 1.088
C16: H1 1.088, C11 1.495, H18 1.087, H24 1.084
C21: C12 1.351, C14 1.445, H20 1.084
O22: C11 1.370, C25 1.371
C25: C14 1.336, H17 1.081, O22 1.371
O26: S5 1.433

Double bonds: C2=C10, O4=S5, S5=O26, O8=C11, C12=C21, C14=C25

SMILES: CC(=O)O/C=C/C=C\C=C\S(C)(=O)=O

Atoms in the order of the SMILES: C16, C11, O8, O22, C25, C14, C21, C12, C2, C10, S5, C15, O4, O26

25
C7H15FOSi
C 2.030 0.647 2.258
H 0.289 2.924 0.674
C 0.606 -1.046 0.189
C 0.315 1.994 0.104
H -1.105 1.322 2.976
H 0.434 -1.910 0.837
H 2.909 0.749 1.620
C -1.014 0.420 2.368
O -1.646 -1.091 -0.525
H 1.997 1.512 2.923
H -1.930 0.301 1.790
H -1.531 0.016 -3.354
H -0.595 -1.154 -4.306
C -0.349 -1.075 -0.947
H -0.601 1.935 -0.484
H 1.028 -1.091 -2.516
H 1.155 2.049 -0.590
F -2.064 -1.897 -3.140
H -0.934 -0.431 3.046
Si 0.466 0.523 1.242
H 1.625 -1.115 -0.196
H 2.167 -0.241 2.877
H -2.206 -1.342 -1.269
C -1.030 -0.952 -3.331
C -0.015 -1.046 -2.246

Bonds of each atom but hydrogen, with their lengths:
C1: H7 1.091, H10 1.092, Si20 1.869, H22 1.091
C3: H6 1.094, C14 1.484, Si20 1.895, H21 1.091
C4: H2 1.091, H15 1.090, H17 1.091, Si20 1.866
C8: H5 1.092, H11 1.090, H19 1.091, Si20 1.862
O9: C14 1.364, H23 0.964
C14: C3 1.484, O9 1.364, C25 1.342
F18: C24 1.414
Si20: C1 1.869, C3 1.895, C4 1.866, C8 1.862
C24: H12 1.090, H13 1.087, F18 1.414, C25 1.489
C25: C14 1.342, H16 1.078, C24 1.489

Double bond: C14=C25

SMILES: C[Si](C)(C)C/C(O)=C/CF

Atoms in the order of the SMILES: C8, Si20, C4, C1, C3, C14, O9, C25, C24, F18

24
C10H9NO4
H -3.070 -1.349 -0.786
H 2.887 0.684 0.366
C -1.305 -2.534 -0.570
O -3.234 -3.720 -0.996
H 2.544 2.178 -0.479
H 1.802 -1.416 0.052
O -0.146 4.171 1.749
C -2.010 -1.341 -0.587
H -0.826 1.935 1.174
C 0.184 2.076 0.818
H 2.309 0.611 -1.295
H 0.305 5.000 1.953
C 0.779 3.379 1.159
N -2.027 -3.789 -0.815
C 0.737 -1.390 -0.126
O -1.378 -4.824 -0.823
C 0.801 1.090 0.141
C -1.320 -0.161 -0.359
C 0.059 -0.167 -0.116
H 0.569 -3.532 -0.342
H -1.852 0.779 -0.398
C 0.061 -2.581 -0.343
C 2.216 1.153 -0.356
O 1.913 3.748 0.978

Bonds of each atom but hydrogen, with their lengths:
C3: C8 1.386, N14 1.468, C22 1.386
O4: N14 1.222
O7: H12 0.966, C13 1.353
C8: H1 1.079, C3 1.386, C18 1.386
C10: H9 1.080, C13 1.472, C17 1.346
C13: O7 1.353, C10 1.472, O24 1.206
N14: C3 1.468, O4 1.222, O16 1.222
C15: H6 1.080, C19 1.398, C22 1.387
O16: N14 1.222
C17: C10 1.346, C19 1.482, C23 1.501
C18: C8 1.386, C19 1.400, H21 1.081
C19: C15 1.398, C17 1.482, C18 1.400
C22: C3 1.386, C15 1.387, H20 1.078
C23: H2 1.092, H5 1.083, H11 1.088, C17 1.501
O24: C13 1.206

Double bonds: C10=C17, C13=O24, N14=O16
Aromatic bonds: C3:C8, C3:C22, C8:C18, C15:C19, C15:C22, C18:C19

SMILES: C/C(=C\C(=O)O)c1ccc([N+](=O)[O-])cc1

Atoms in the order of the SMILES: C23, C17, C10, C13, O24, O7, C19, C18, C8, C3, N14, O16, O4, C22, C15

16
C4H10OS
C 1.764 0.932 1.012
H -0.923 -1.790 -1.908
H 2.550 1.679 0.930
C -0.783 -0.805 -1.466
H 2.026 0.072 0.399
H -1.635 -0.184 -1.766
H 1.663 0.636 2.055
H -1.909 0.814 0.552
S 0.244 1.705 0.433
H 0.541 0.583 -1.659
C -0.746 -0.929 0.051
H -1.546 -1.604 0.366
H 0.195 -1.402 0.337
C -0.939 0.383 0.802
O 0.422 -0.304 -2.017
H -0.924 0.213 1.879

Bonds of each atom but hydrogen, with their lengths:
C1: H3 1.087, H5 1.088, H7 1.089, S9 1.801
C4: H2 1.089, H6 1.096, C11 1.523, O15 1.417
S9: C1 1.801, C14 1.812
C11: C4 1.523, H12 1.093, H13 1.091, C14 1.524
C14: H8 1.090, S9 1.812, C11 1.524, H16 1.090
O15: C4 1.417, H10 0.964

SMILES: CSCCCO

Atoms in the order of the SMILES: C1, S9, C14, C11, C4, O15